Isomers, computed (isolated molecules, 298.15 K)

C6H13BN2O4S (±0.03 eV):

isomer: relative enthalpy (eV)
CN(C)[C@H](C(=O)[C@H]1CS1)N(O)B(O)O: 0.000
C[C@H](N)[C@@]1(B(O)O)CS[C@@H]([N+](=O)[O-])C1: 0.303

C11H12O (±0.01 eV):

CC(=O)/C=C/c1ccc(C)cc1: 0.000
CC(=O)/C=C\c1ccc(C)cc1: 0.222

C7H10O3 (±0.009 eV):

O=C(O)[C@H]1C=CCC[C@@H]1O: 0.000
O=C(O)[C@H]1C=CCC[C@H]1O: 0.033